Reaction thermochemistry (calculated, gas phase, 298.15 K, ±0.03 eV)

reaction,type,heat of reaction (eV),ΔG (eV)
O=C1OC(C(=O)O)CC1Br + ClCl (chlorine) ⇌ O=C1OC(Cl)(C(=O)O)CC1Br + Cl (hydrogen chloride),chlorination of a saturated carbon,-1.144,-1.121
O=C1OC(C(=O)O)CC1Br + Cl (hydrogen chloride) ⇌ O=C1OC(C(=O)O)CC1Cl + Br (hydrogen bromide),exchange of bromine for chlorine,0.092,0.084
O=C1OC(C(=O)O)CC1Br + C (methane) ⇌ CC1CC(Br)C(=O)O1 + O=CO (formic acid),exchange of groups with methane,0.086,0.000
O=C1OC(C(=O)O)CC1Br + CO (methanol) ⇌ COC(=O)C1CC(Br)C(=O)O1 + O (water),esterification with methanol,-0.257,-0.199
O=C1OC(C(=O)O)CC1Cl + ClCl (chlorine) ⇌ O=C1OC(C(=O)O)C(Cl)C1Cl + Cl (hydrogen chloride),chlorination of a saturated carbon,-1.125,-1.092
O=C1OC(C(=O)O)CC1Cl ⇌ O=C1C=CC(C(=O)O)O1 + Cl (hydrogen chloride),loss of hydrogen chloride,0.338,-0.117
O=C1OC(C(=O)O)CC1Cl ⇌ O=C1OCCC1Cl + O=C=O (carbon dioxide),loss of carbon dioxide,-0.392,-0.850
O=C1OC(C(=O)O)CC1Cl + CN (methylamine) ⇌ CNC(=O)C1CC(Cl)C(=O)O1 + O (water),condensation of the acid with methylamine,-0.512,-0.481
O=C1OC(C(=O)O)CC1F + ClCl (chlorine) ⇌ O=C(O)C1CC(F)(Cl)C(=O)O1 + Cl (hydrogen chloride),chlorination of a saturated carbon,-1.205,-1.166
O=C1OC(C(=O)O)CC1F + C (methane) ⇌ CC1CC(F)C(=O)O1 + O=CO (formic acid),exchange of groups with methane,0.128,0.045
O=C1OC(C(=O)O)CC1F + ClCl (chlorine) ⇌ O=C1OC(Cl)(C(=O)O)CC1F + Cl (hydrogen chloride),chlorination of a saturated carbon,-1.135,-1.106
O=C1OC(C(=O)O)CC1F ⇌ O=C1OCCC1F + O=C=O (carbon dioxide),loss of carbon dioxide,-0.368,-0.830
O=C1OC(C(=O)O)CC1O ⇌ O=C1OCCC1O + O=C=O (carbon dioxide),loss of carbon dioxide,-0.363,-0.821
O=C1OC(C(=O)O)CC1O + ClCl (chlorine) ⇌ O=C1OC(Cl)(C(=O)O)CC1O + Cl (hydrogen chloride),chlorination of a saturated carbon,-1.128,-1.101
O=C1OC(C(=O)O)CC1O ⇌ O=C1CC(C(=O)O)OC1=O + [H][H] (hydrogen),loss of hydrogen from the alcohol,1.049,0.661
O=C1OC(C(=O)O)CC1O ⇌ O=C1C=CC(C(=O)O)O1 + O (water),loss of water,0.300,-0.179
O=C1OC(C(=O)O)CC1S ⇌ O=C1OCCC1S + O=C=O (carbon dioxide),loss of carbon dioxide,-0.369,-0.821
O=C1OC(C(=O)O)CC1S + CN (methylamine) ⇌ CNC(=O)C1CC(S)C(=O)O1 + O (water),condensation of the acid with methylamine,-0.505,-0.465
O=C1OC(C(=O)O)CC1S + CO (methanol) ⇌ COC(=O)C1CC(S)C(=O)O1 + O (water),esterification with methanol,-0.244,-0.190
O=C1OC(C(=O)O)CC1S + ClCl (chlorine) ⇌ O=C(O)C1CC(S)(Cl)C(=O)O1 + Cl (hydrogen chloride),chlorination of a saturated carbon,-1.111,-1.072
O=C1OC(C(F)(F)F)CC1C(F)(F)F + C (methane) ⇌ CC1CC(C(F)(F)F)C(=O)O1 + FC(F)F (fluoroform),exchange of groups with methane,0.112,0.027
O=C1OC(C(F)(F)F)CC1C(F)(F)F + ClCl (chlorine) ⇌ O=C1OC(C(F)(F)F)CC1(Cl)C(F)(F)F + Cl (hydrogen chloride),chlorination of a saturated carbon,-0.962,-0.925
O=C1OC(C(F)(F)F)CC1C(F)(F)F + ClCl (chlorine) ⇌ O=C1OC(C(F)(F)F)C(Cl)C1C(F)(F)F + Cl (hydrogen chloride),chlorination of a saturated carbon,-1.009,-0.981
O=C1OC(C(F)(F)F)CC1C(F)(F)F + C (methane) ⇌ CC1CC(C(F)(F)F)OC1=O + FC(F)F (fluoroform),exchange of groups with methane,0.139,0.057
O=C1OC(C(F)(F)F)CC1Cc1ccccc1 + ClCl (chlorine) ⇌ O=C1OC(C(F)(F)F)CC1Cc1ccc(Cl)cc1 + Cl (hydrogen chloride),chlorination of the aromatic ring,-1.268,-1.244
O=C1OC(C(F)(F)F)CC1Cc1ccccc1 + O[N+](=O)[O-] (nitric acid) ⇌ O=C1OC(C(F)(F)F)CC1Cc1cccc([N+](=O)[O-])c1 + O (water),nitration of the aromatic ring with nitric acid,-1.317,-1.244
O=C1OC(C(F)(F)F)CC1Cc1ccccc1 + ClCl (chlorine) ⇌ O=C1OC(C(F)(F)F)C(Cl)C1Cc1ccccc1 + Cl (hydrogen chloride),chlorination of a saturated carbon,-1.161,-1.136
O=C1OC(C(F)(F)F)CC1Cc1ccccc1 + C (methane) ⇌ CC1CC(Cc2ccccc2)C(=O)O1 + FC(F)F (fluoroform),exchange of groups with methane,0.158,0.066
O=C1OC(C(F)(F)F)CC1O + ClCl (chlorine) ⇌ O=C1OC(C(F)(F)F)CC1(O)Cl + Cl (hydrogen chloride),chlorination of a saturated carbon,-1.358,-1.321
O=C1OC(C(F)(F)F)CC1O + ClCl (chlorine) ⇌ O=C1OC(Cl)(C(F)(F)F)CC1O + Cl (hydrogen chloride),chlorination of a saturated carbon,-1.158,-1.126
O=C1OC(C(F)(F)F)CC1O ⇌ O=C1C=CC(C(F)(F)F)O1 + O (water),loss of water,0.312,-0.175
O=C1OC(C(F)(F)F)CC1O ⇌ O=C1CC(C(F)(F)F)OC1=O + [H][H] (hydrogen),loss of hydrogen from the alcohol,1.036,0.652
O=C1OC(C(F)(F)F)CC1[N+](=O)[O-] + ClCl (chlorine) ⇌ O=C1OC(Cl)(C(F)(F)F)CC1[N+](=O)[O-] + Cl (hydrogen chloride),chlorination of a saturated carbon,-1.118,-1.080
O=C1OC(C(F)(F)F)CC1[N+](=O)[O-] + ClCl (chlorine) ⇌ O=C1OC(C(F)(F)F)CC1(Cl)[N+](=O)[O-] + Cl (hydrogen chloride),chlorination of a saturated carbon,-0.957,-0.919
O=C1OC(C(F)(F)F)CC1[N+](=O)[O-] + C (methane) ⇌ CC1CC([N+](=O)[O-])C(=O)O1 + FC(F)F (fluoroform),exchange of groups with methane,0.078,0.001
O=C1OC(C(F)(F)F)CC1[N+](=O)[O-] + 3 [H][H] (hydrogen) ⇌ NC1CC(C(F)(F)F)OC1=O + 2 O (water),reduction of the nitro group with hydrogen,-4.807,-4.664
O=C1OC(C(F)(F)F)CC1c1ccccc1 + ClCl (chlorine) ⇌ O=C1OC(C(F)(F)F)C(Cl)C1c1ccccc1 + Cl (hydrogen chloride),chlorination of a saturated carbon,-1.135,-1.101
O=C1OC(C(F)(F)F)CC1c1ccccc1 + ClCl (chlorine) ⇌ O=C1OC(C(F)(F)F)CC1c1ccccc1Cl + Cl (hydrogen chloride),chlorination of the aromatic ring,-1.285,-1.243
O=C1OC(C(F)(F)F)CC1c1ccccc1 + ClCl (chlorine) ⇌ O=C1OC(C(F)(F)F)CC1c1ccc(Cl)cc1 + Cl (hydrogen chloride),chlorination of the aromatic ring,-1.258,-1.228
O=C1OC(C(F)(F)F)CC1c1ccccc1 + O[N+](=O)[O-] (nitric acid) ⇌ O=C1OC(C(F)(F)F)CC1c1cccc([N+](=O)[O-])c1 + O (water),nitration of the aromatic ring with nitric acid,-1.285,-1.208
O=C1OC(C2CC2)CC1C1CC1 + [H][H] (hydrogen) ⇌ CCCC1CC(C2CC2)C(=O)O1,opening of the three-membered ring with hydrogen,-1.581,-1.242
O=C1OC(C2CC2)CC1C1CC1 + [H][H] (hydrogen) ⇌ CC(C)C1CC(C2CC2)C(=O)O1,opening of the three-membered ring with hydrogen,-1.655,-1.303
O=C1OC(C2CC2)CC1C1CC1 + ClCl (chlorine) ⇌ O=C1OC(C2CC2Cl)CC1C1CC1 + Cl (hydrogen chloride),chlorination of a saturated carbon,-1.202,-1.149
O=C1OC(C2CC2)CC1C1CC1 + ClCl (chlorine) ⇌ O=C1OC(C2CC2)CC1C1(Cl)CC1 + Cl (hydrogen chloride),chlorination of a saturated carbon,-1.302,-1.253
O=C1OC(C2CC2)CC1CO ⇌ O=CC1CC(C2CC2)OC1=O + [H][H] (hydrogen),loss of hydrogen from the alcohol,0.882,0.483
O=C1OC(C2CC2)CC1CO + C (methane) ⇌ CC1CC(C2CC2)OC1=O + CO (methanol),exchange of groups with methane,0.323,0.214
O=C1OC(C2CC2)CC1CO + [H][H] (hydrogen) ⇌ CC(C)C1CC(CO)C(=O)O1,opening of the three-membered ring with hydrogen,-1.654,-1.301
O=C1OC(C2CC2)CC1CO + ClCl (chlorine) ⇌ O=C1OC(C2CC2Cl)CC1CO + Cl (hydrogen chloride),chlorination of a saturated carbon,-1.189,-1.158